**Computed bonds broken and formed (gas phase, 298.15 K, bond dissociation enthalpies in kJ/mol, machine-learned potential, ±2 kJ/mol)**

CS(=O)(=O)CC=CC(=O)CCN + F -> NCCF + CS(=O)(=O)CC=CC=O; broken C-C in CS(=O)(=O)CC=CC(=O)CCN 361.6, F-H in F 570.3; formed C-F in NCCF 476.5, C-H in CS(=O)(=O)CC=CC=O 380.5; ΔH 931.9 - 857.0 = 74.9 kJ/mol

CS(=O)(=O)CC=CC(=O)CF + O -> O=C(C=CO)CF + CS(C)(=O)=O; broken C-C in CS(=O)(=O)CC=CC(=O)CF 439.7, O-H in O 496.4; formed C-O in O=C(C=CO)CF 507.4, C-H in CS(C)(=O)=O 437.7; ΔH 936.1 - 945.1 = -9.0 kJ/mol

CSCC(=O)C=CCC(=O)O + F -> CSCF + O=CC=CCC(=O)O; broken C-C in CSCC(=O)C=CCC(=O)O 319.7, F-H in F 570.3; formed C-F in CSCF 437.9, C-H in O=CC=CCC(=O)O 379.5; ΔH 890.0 - 817.4 = 72.6 kJ/mol